**Conformers (computed, gas phase, atoms numbered as in the SMILES, hydrogens last, from a machine-learned potential, ±0.4 kJ/mol)**

CO[C@](C)(CB(O)O)[C@@H]1CCC[C@@H]1CCC(N)=O:

| conformer | shape | energy above the lowest (kJ/mol) |
| --- | --- | --- |
| 1 | C1-O2-C3-C4 44°; O2-C3-C5-B6 -44°; C3-C5-B6-O7 29°; C5-B6-O7-H27 -7°; C5-B6-O8-H28 3°; hydrogen bond O7-H···O2 1.88 Å | 0.00 |
| 2 | C1-O2-C3-C4 43°; O2-C3-C5-B6 -44°; C3-C5-B6-O7 -154°; C5-B6-O7-H27 3°; C5-B6-O8-H28 -8°; hydrogen bond O8-H···O2 1.89 Å | 7.88 |
| 3 | C1-O2-C3-C4 57°; O2-C3-C5-B6 -167°; C3-C5-B6-O7 117°; C5-B6-O7-H27 178°; C5-B6-O8-H28 -179° | 24.32 |
| 4 | C1-O2-C3-C4 60°; O2-C3-C5-B6 -169°; C3-C5-B6-O7 -63°; C5-B6-O7-H27 1°; C5-B6-O8-H28 -2° | 28.94 |
| 5 | C1-O2-C3-C4 59°; O2-C3-C5-B6 -172°; C3-C5-B6-O7 -86°; C5-B6-O7-H27 0°; C5-B6-O8-H28 -3° | 31.30 |

COCc1nccc(Cc2ccccc2)n1:

| conformer | shape | energy above the lowest (kJ/mol) |
| --- | --- | --- |
| 1 | C1-O2-C3-C4 65°; O2-C3-C4-N5 -134°; C7-C8-C9-C10 97°; C8-C9-C10-C11 -115° | 0.00 |
| 2 | C1-O2-C3-C4 69°; O2-C3-C4-N5 -114°; C7-C8-C9-C10 90°; C8-C9-C10-C11 -120° | 0.72 |
| 3 | C1-O2-C3-C4 70°; O2-C3-C4-N5 81°; C7-C8-C9-C10 -95°; C8-C9-C10-C11 -71° | 1.19 |
| 4 | C1-O2-C3-C4 -69°; O2-C3-C4-N5 102°; C7-C8-C9-C10 -64°; C8-C9-C10-C11 113° | 2.49 |
| 5 | C1-O2-C3-C4 179°; O2-C3-C4-N5 -97°; C7-C8-C9-C10 -6°; C8-C9-C10-C11 -88° | 2.90 |

OCC(=S)OCc1ccccc1:

| conformer | shape | energy above the lowest (kJ/mol) |
| --- | --- | --- |
| 1 | H13-O1-C2-C3 -2°; O1-C2-C3-S4 1°; C2-C3-O5-C6 -180°; C3-O5-C6-C7 180°; O5-C6-C7-C8 -93° | 0.00 |
| 2 | H13-O1-C2-C3 7°; O1-C2-C3-S4 -6°; C2-C3-O5-C6 175°; C3-O5-C6-C7 -83°; O5-C6-C7-C8 118° | 0.64 |
| 3 | H13-O1-C2-C3 -6°; O1-C2-C3-S4 5°; C2-C3-O5-C6 -176°; C3-O5-C6-C7 81°; O5-C6-C7-C8 -126° | 0.64 |
| 4 | H13-O1-C2-C3 -1°; O1-C2-C3-S4 2°; C2-C3-O5-C6 -177°; C3-O5-C6-C7 85°; O5-C6-C7-C8 -115° | 0.76 |
| 5 | H13-O1-C2-C3 47°; O1-C2-C3-S4 151°; C2-C3-O5-C6 -179°; C3-O5-C6-C7 -177°; O5-C6-C7-C8 -108° | 9.68 |

C=C(CC)CO/C=C/c1ccc(C#N)cc1:

| conformer | shape | energy above the lowest (kJ/mol) |
| --- | --- | --- |
| 1 | C1-C2-C3-C4 -120°; C1-C2-C5-O6 -143°; C2-C5-O6-C7 74°; C5-O6-C7-C8 -3°; C7-C8-C9-C10 -23° | 0.00 |
| 2 | C1-C2-C3-C4 2°; C1-C2-C5-O6 -120°; C2-C5-O6-C7 -179°; C5-O6-C7-C8 1°; C7-C8-C9-C10 -160° | 0.09 |
| 3 | C1-C2-C3-C4 -2°; C1-C2-C5-O6 -142°; C2-C5-O6-C7 74°; C5-O6-C7-C8 -2°; C7-C8-C9-C10 158° | 0.16 |
| 4 | C1-C2-C3-C4 -122°; C1-C2-C5-O6 -130°; C2-C5-O6-C7 -179°; C5-O6-C7-C8 0°; C7-C8-C9-C10 -165° | 0.21 |
| 5 | C1-C2-C3-C4 -2°; C1-C2-C5-O6 -3°; C2-C5-O6-C7 -179°; C5-O6-C7-C8 -2°; C7-C8-C9-C10 -20° | 1.66 |

NC(=O)CN(C=O)Cc1ccc(C(F)(F)F)cc1:

| conformer | shape | energy above the lowest (kJ/mol) |
| --- | --- | --- |
| 1 | H19-N1-C2-O3 -7°; N1-C2-C4-N5 -81°; C2-C4-N5-C6 87°; C4-N5-C6-O7 2°; C4-N5-C8-C9 -63°; hydrogen bond N1-H···O7 2.19 Å | 0.00 |
| 2 | H19-N1-C2-O3 -169°; N1-C2-C4-N5 -80°; C2-C4-N5-C6 86°; C4-N5-C6-O7 1°; C4-N5-C8-C9 -64°; hydrogen bond N1-H···O7 2.15 Å | 0.00 |
| 3 | H19-N1-C2-O3 -4°; N1-C2-C4-N5 56°; C2-C4-N5-C6 -85°; C4-N5-C6-O7 2°; C4-N5-C8-C9 -75°; hydrogen bond N1-H···O7 2.09 Å | 2.97 |
| 4 | H19-N1-C2-O3 162°; N1-C2-C4-N5 29°; C2-C4-N5-C6 -100°; C4-N5-C6-O7 176°; C4-N5-C8-C9 -83° | 7.62 |

CCCNC(=O)NCNC(C)=O:

| conformer | shape | energy above the lowest (kJ/mol) |
| --- | --- | --- |
| 1 | C1-C2-C3-N4 63°; C2-C3-N4-C5 -96°; C3-N4-C5-O6 -8°; N4-C5-N7-C8 168°; C5-N7-C8-N9 -65° | 0.00 |
| 2 | C1-C2-C3-N4 180°; C2-C3-N4-C5 85°; C3-N4-C5-O6 -3°; N4-C5-N7-C8 168°; C5-N7-C8-N9 -65° | 0.93 |
| 3 | C1-C2-C3-N4 -64°; C2-C3-N4-C5 -77°; C3-N4-C5-O6 -6°; N4-C5-N7-C8 19°; C5-N7-C8-N9 -105°; hydrogen bond N4-H···O12 1.92 Å | 4.26 |
| 4 | C1-C2-C3-N4 -64°; C2-C3-N4-C5 -176°; C3-N4-C5-O6 166°; N4-C5-N7-C8 -167°; C5-N7-C8-N9 65° | 5.85 |
| 5 | C1-C2-C3-N4 -66°; C2-C3-N4-C5 165°; C3-N4-C5-O6 -178°; N4-C5-N7-C8 169°; C5-N7-C8-N9 -66° | 6.26 |